Computed enthalpies of isomers of C10H19FN2 (isolated molecules, 298.15 K, ±1 kJ/mol)

{"isomer": "NN[C@@H]1[C@@H]2CCCC[C@@H]2CC[C@@H]1F", "delta_h_relative_to_the_lowest_isomer_listed_kj_per_mol": 6.3}
{"isomer": "NN[C@@H]1[C@@H]2CCCC[C@H]2CC[C@H]1F", "delta_h_relative_to_the_lowest_isomer_listed_kj_per_mol": 3.8}
{"isomer": "NN[C@@H]1[C@@H]2CCCC[C@@H]2CC[C@H]1F", "delta_h_relative_to_the_lowest_isomer_listed_kj_per_mol": 0.1}
{"isomer": "NN[C@@H]1[C@@H]2CCCC[C@H]2CC[C@@H]1F", "delta_h_relative_to_the_lowest_isomer_listed_kj_per_mol": 0.0}